Bond lengths and angles (calculated, gas phase, atoms numbered as in the SMILES, hydrogens last):

**COCC(=N)COC(C)=O**

bond: length (Å)
C1-O2: 1.411
O2-C3: 1.401
C3-C4: 1.507
C4=N5: 1.269
C4-C6: 1.500
C6-O7: 1.437
O7-C8: 1.350
C8-C9: 1.499
C8=O10: 1.202
C1-H11: 1.085
C1-H12: 1.093
C1-H13: 1.093
C3-H14: 1.099
C3-H15: 1.096
N5-H16: 1.020
C6-H17: 1.086
C6-H18: 1.091
C9-H19: 1.084
C9-H20: 1.088
C9-H21: 1.088

angle: value (degrees)
C1-O2-C3: 111.7
O2-C3-C4: 109.3
C3-C4-N5: 124.9
C3-C4-C6: 116.4
N5-C4-C6: 118.7
C4-C6-O7: 108.1
C6-O7-C8: 114.6
O7-C8-C9: 111.0
O7-C8-O10: 123.2
C9-C8-O10: 125.9

**OCc1[nH]ccc1CC1CCCCC1**

bond: length (Å)
O1-C2: 1.428
C2-C3: 1.485
C3:N4: 1.373
N4:C5: 1.366
C5:C6: 1.373
C6:C7: 1.426
C7-C8: 1.498
C8-C9: 1.537
C9-C10: 1.527
C10-C11: 1.525
C11-C12: 1.525
C12-C13: 1.525
C13-C14: 1.526
C7:C3: 1.381
C14-C9: 1.527
O1-H15: 0.960
C2-H16: 1.090
C2-H17: 1.092
N4-H18: 1.003
C5-H19: 1.075
C6-H20: 1.077
C8-H21: 1.093
C8-H22: 1.092
C9-H23: 1.097
C10-H24: 1.094
C10-H25: 1.096
C11-H26: 1.094
C11-H27: 1.091
C12-H28: 1.094
C12-H29: 1.091
C13-H30: 1.091
C13-H31: 1.094
C14-H32: 1.094
C14-H33: 1.093

angle: value (degrees)
O1-C2-C3: 113.3
C2-C3-N4: 120.9
C2-C3-C7: 131.4
N4-C3-C7: 107.7
C3-N4-C5: 110.0
N4-C5-C6: 107.7
C5-C6-C7: 107.8
C6-C7-C8: 126.4
C6-C7-C3: 106.7
C8-C7-C3: 126.8
C7-C8-C9: 115.1
C8-C9-C10: 112.4
C8-C9-C14: 112.7
C10-C9-C14: 109.8

**CC(=O)N/C=C/C=C/C=C/C(F)F**

bond: length (Å)
C1-C2: 1.506
C2=O3: 1.213
C2-N4: 1.377
N4-C5: 1.386
C5=C6: 1.343
C6-C7: 1.441
C7=C8: 1.348
C8-C9: 1.445
C9=C10: 1.340
C10-C11: 1.481
C11-F12: 1.364
C11-F13: 1.363
C1-H14: 1.089
C1-H15: 1.088
C1-H16: 1.086
N4-H17: 1.004
C5-H18: 1.080
C6-H19: 1.085
C7-H20: 1.086
C8-H21: 1.085
C9-H22: 1.086
C10-H23: 1.083
C11-H24: 1.089

angle: value (degrees)
C1-C2-O3: 122.9
C1-C2-N4: 115.0
O3-C2-N4: 122.0
C2-N4-C5: 122.4
N4-C5-C6: 123.9
C5-C6-C7: 122.1
C6-C7-C8: 124.2
C7-C8-C9: 122.9
C8-C9-C10: 124.3
C9-C10-C11: 121.7
C10-C11-F12: 110.5
C10-C11-F13: 110.6
F12-C11-F13: 106.0